Effects of one substituent (computed, gas phase, 298.15 K, from a machine-learned potential, ±0.02 eV)

Bond dissociation enthalpy:

substituent: molecule, product, bond dissociation enthalpy (eV)
trifluoromethyl: COP(=O)(CC(F)(F)F)OC, C[O] + CO[P](=O)CC(F)(F)F, 4.788
isopropyl: COP(=O)(CC(C)C)OC, C[O] + CO[P](=O)CC(C)C, 4.732
4-aminophenyl: COP(=O)(Cc1ccc(N)cc1)OC, C[O] + CO[P](=O)Cc1ccc(N)cc1, 4.775
dimethylphosphino: COP(=O)(CP(C)C)OC, C[O] + CO[P](=O)CP(C)C, 4.710
formyl: COP(=O)(CC=O)OC, C[O] + CO[P](=O)CC=O, 4.768
methoxycarbonyl: COC(=O)CP(=O)(OC)OC, COC(=O)C[P](=O)OC + C[O], 4.820
cyclobutyl: COP(=O)(CC1CCC1)OC, C[O] + CO[P](=O)CC1CCC1, 4.734
dimethylamino: COP(=O)(CN(C)C)OC, C[O] + CO[P](=O)CN(C)C, 4.676
chloromethyl: COP(=O)(CCCl)OC, C[O] + CO[P](=O)CCCl, 4.763
2-hydroxyethyl: COP(=O)(CCCO)OC, C[O] + CO[P](=O)CCCO, 4.770
fluoro: COP(=O)(CF)OC, C[O] + CO[P](=O)CF, 4.757
4-chlorophenyl: COP(=O)(Cc1ccc(Cl)cc1)OC, C[O] + CO[P](=O)Cc1ccc(Cl)cc1, 4.785
carboxymethyl: COP(=O)(CCC(=O)O)OC, C[O] + CO[P](=O)CCC(=O)O, 4.805
cyclopropyl: COP(=O)(CC1CC1)OC, C[O] + CO[P](=O)CC1CC1, 4.762
fluoromethyl: COP(=O)(CCF)OC, C[O] + CO[P](=O)CCF, 4.773
4-nitrophenyl: COP(=O)(Cc1ccc([N+](=O)[O-])cc1)OC, C[O] + CO[P](=O)Cc1ccc([N+](=O)[O-])cc1, 4.782
difluoromethyl: COP(=O)(CC(F)F)OC, C[O] + CO[P](=O)CC(F)F, 4.772
ethynyl: C#CCP(=O)(OC)OC, C#CC[P](=O)OC + C[O], 4.774
hydroxymethyl: COP(=O)(CCO)OC, C[O] + CO[P](=O)CCO, 4.779
2-furyl: COP(=O)(Cc1ccco1)OC, C[O] + CO[P](=O)Cc1ccco1, 4.793
methylsulfinyl: COP(=O)(CS(C)=O)OC, C[O] + CO[P](=O)CS(C)=O, 4.758
4-pyridyl: COP(=O)(Cc1ccncc1)OC, C[O] + CO[P](=O)Cc1ccncc1, 4.786
acetoxy: COP(=O)(COC(C)=O)OC, C[O] + CO[P](=O)COC(C)=O, 4.797
trimethylsilyl: COP(=O)(C[Si](C)(C)C)OC, C[O] + CO[P](=O)C[Si](C)(C)C, 4.715
mercapto: COP(=O)(CS)OC, C[O] + CO[P](=O)CS, 4.729
chloro: COP(=O)(CCl)OC, C[O] + CO[P](=O)CCl, 4.786
isopropenyl: C=C(C)CP(=O)(OC)OC, C=C(C)C[P](=O)OC + C[O], 4.758
4-fluorophenyl: COP(=O)(Cc1ccc(F)cc1)OC, C[O] + CO[P](=O)Cc1ccc(F)cc1, 4.784
phenyl: COP(=O)(Cc1ccccc1)OC, C[O] + CO[P](=O)Cc1ccccc1, 4.785
H: COP(C)(=O)OC, C[O] + CO[P](C)=O, 4.758
propynyl: CC#CCP(=O)(OC)OC, CC#CC[P](=O)OC + C[O], 4.772
phenoxy: COP(=O)(COc1ccccc1)OC, C[O] + CO[P](=O)COc1ccccc1, 4.758
silyl: COP(=O)(C[SiH3])OC, C[O] + CO[P](=O)C[SiH3], 4.728
carbamoyl: COP(=O)(CC(N)=O)OC, C[O] + CO[P](=O)CC(N)=O, 4.790
4-methylphenyl: COP(=O)(Cc1ccc(C)cc1)OC, C[O] + CO[P](=O)Cc1ccc(C)cc1, 4.784
methoxymethyl: COCCP(=O)(OC)OC, COCC[P](=O)OC + C[O], 4.735
acetamido: COP(=O)(CNC(C)=O)OC, C[O] + CO[P](=O)CNC(C)=O, 4.830
propargyl: C#CCCP(=O)(OC)OC, C#CCC[P](=O)OC + C[O], 4.757
2-thienyl: COP(=O)(Cc1cccs1)OC, C[O] + CO[P](=O)Cc1cccs1, 4.798
methylthio: COP(=O)(CSC)OC, C[O] + CO[P](=O)CSC, 4.755

methoxycarbonyl: COC(=O)CNC(=O)NCS(C)(=O)=O, COC(=O)CN[C]=O + CS(=O)(=O)C[NH], 4.188
chloro: CS(=O)(=O)CNC(=O)NCCl, CS(=O)(=O)C[NH] + O=[C]NCCl, 4.264
acetyl: CC(=O)CNC(=O)NCS(C)(=O)=O, CC(=O)CN[C]=O + CS(=O)(=O)C[NH], 4.223
vinyl: C=CCNC(=O)NCS(C)(=O)=O, C=CCN[C]=O + CS(=O)(=O)C[NH], 4.191
formyl: CS(=O)(=O)CNC(=O)NCC=O, CS(=O)(=O)C[NH] + O=[C]NCC=O, 4.214
isopropyl: CC(C)CNC(=O)NCS(C)(=O)=O, CC(C)CN[C]=O + CS(=O)(=O)C[NH], 4.182
fluoro: CS(=O)(=O)CNC(=O)NCF, CS(=O)(=O)C[NH] + O=[C]NCF, 4.237
carboxy: CS(=O)(=O)CNC(=O)NCC(=O)O, CS(=O)(=O)C[NH] + O=[C]NCC(=O)O, 4.213
aminomethyl: CS(=O)(=O)CNC(=O)NCCN, CS(=O)(=O)C[NH] + NCCN[C]=O, 4.273
mercapto: CS(=O)(=O)CNC(=O)NCS, CS(=O)(=O)C[NH] + O=[C]NCS, 4.244
acetoxy: CC(=O)OCNC(=O)NCS(C)(=O)=O, CC(=O)OCN[C]=O + CS(=O)(=O)C[NH], 4.241
ethyl: CCCNC(=O)NCS(C)(=O)=O, CCCN[C]=O + CS(=O)(=O)C[NH], 4.172
methyl: CCNC(=O)NCS(C)(=O)=O, CCN[C]=O + CS(=O)(=O)C[NH], 4.189
methoxy: COCNC(=O)NCS(C)(=O)=O, COCN[C]=O + CS(=O)(=O)C[NH], 4.232
nitro: CS(=O)(=O)CNC(=O)NC[N+](=O)[O-], CS(=O)(=O)C[NH] + O=[C]NC[N+](=O)[O-], 4.350
dimethylamino: CN(C)CNC(=O)NCS(C)(=O)=O, CN(C)CN[C]=O + CS(=O)(=O)C[NH], 4.271
H: CNC(=O)NCS(C)(=O)=O, CN[C]=O + CS(=O)(=O)C[NH], 4.181
tert-butyl: CC(C)(C)CNC(=O)NCS(C)(=O)=O, CC(C)(C)CN[C]=O + CS(=O)(=O)C[NH], 4.192
hydroxymethyl: CS(=O)(=O)CNC(=O)NCCO, CS(=O)(=O)C[NH] + O=[C]NCCO, 4.315
hydroxy: CS(=O)(=O)CNC(=O)NCO, CS(=O)(=O)C[NH] + O=[C]NCO, 4.266
ethynyl: C#CCNC(=O)NCS(C)(=O)=O, C#CCN[C]=O + CS(=O)(=O)C[NH], 4.187
methylthio: CSCNC(=O)NCS(C)(=O)=O, CSCN[C]=O + CS(=O)(=O)C[NH], 4.196
cyclopropyl: CS(=O)(=O)CNC(=O)NCC1CC1, CS(=O)(=O)C[NH] + O=[C]NCC1CC1, 4.188
trifluoromethyl: CS(=O)(=O)CNC(=O)NCC(F)(F)F, CS(=O)(=O)C[NH] + O=[C]NCC(F)(F)F, 4.238
bromo: CS(=O)(=O)CNC(=O)NCBr, CS(=O)(=O)C[NH] + O=[C]NCBr, 4.278
acetamido: CC(=O)NCNC(=O)NCS(C)(=O)=O, CC(=O)NCN[C]=O + CS(=O)(=O)C[NH], 4.300
benzyl: CS(=O)(=O)CNC(=O)NCCc1ccccc1, CS(=O)(=O)C[NH] + O=[C]NCCc1ccccc1, 4.230
methylsulfonyl: CS(=O)(=O)CNC(=O)NCS(C)(=O)=O, CS(=O)(=O)C[NH] + CS(=O)(=O)CN[C]=O, 4.265
phenyl: CS(=O)(=O)CNC(=O)NCc1ccccc1, CS(=O)(=O)C[NH] + O=[C]NCc1ccccc1, 4.202
amino: CS(=O)(=O)CNC(=O)NCN, CS(=O)(=O)C[NH] + NCN[C]=O, 4.199
cyano: CS(=O)(=O)CNC(=O)NCC#N, CS(=O)(=O)C[NH] + N#CCN[C]=O, 4.240
carbamoyl: CS(=O)(=O)CNC(=O)NCC(N)=O, CS(=O)(=O)C[NH] + NC(=O)CN[C]=O, 4.210

Deprotonation enthalpy:

substituent: molecule, product, deprotonation enthalpy (eV)
isopropyl: CC(C)CC(N)Cc1ccccc1, CC(C)CC([NH-])Cc1ccccc1, 16.781
vinyl: C=CCC(N)Cc1ccccc1, C=CCC([NH-])Cc1ccccc1, 16.827
hydroxy: NC(CO)Cc1ccccc1, [NH-]C(CO)Cc1ccccc1, 16.380
benzyl: NC(CCc1ccccc1)Cc1ccccc1, [NH-]C(CCc1ccccc1)Cc1ccccc1, 16.698
H: CC(N)Cc1ccccc1, CC([NH-])Cc1ccccc1, 16.949
nitro: NC(Cc1ccccc1)C[N+](=O)[O-], [NH-]C(Cc1ccccc1)C[N+](=O)[O-], 16.176
hydroxymethyl: NC(CCO)Cc1ccccc1, [NH-]C(CCO)Cc1ccccc1, 16.289
chloromethyl: NC(CCCl)Cc1ccccc1, [NH-]C(CCCl)Cc1ccccc1, 16.539
ethynyl: C#CCC(N)Cc1ccccc1, C#CCC([NH-])Cc1ccccc1, 16.714
2-furyl: NC(Cc1ccccc1)Cc1ccco1, [NH-]C(Cc1ccccc1)Cc1ccco1, 16.703